Relaxed molecules, computed positions (Å). Atoms in the order of the SMILES, hydrogens last

28
C9H16N2O
C 1.68 3.12 -2.64
C 0.44 2.68 -2.01
C -0.59 2.31 -1.49
C -1.82 1.83 -0.87
N -1.75 0.40 -0.59
C -1.15 0.04 0.47
C -0.99 -1.42 0.77
N 0.40 -1.83 0.69
C 0.53 -3.21 1.12
C 0.91 -1.68 -0.66
O -0.59 0.96 1.30
C -0.16 0.54 2.59
H 2.28 2.27 -2.94
H 2.27 3.73 -1.95
H 1.47 3.72 -3.53
H -2.01 2.41 0.04
H -2.66 1.99 -1.55
H -1.63 -1.96 0.06
H -1.35 -1.64 1.78
H 1.57 -3.51 1.08
H -0.05 -3.90 0.49
H 0.18 -3.32 2.15
H 0.84 -0.64 -0.98
H 1.96 -1.98 -0.69
H 0.36 -2.29 -1.38
H 0.56 -0.27 2.52
H 0.31 1.42 3.03
H -1.01 0.24 3.20

Bonds of each atom but hydrogen, with their lengths:
C1: C2 1.46, H13 1.08, H14 1.09, H15 1.09
C2: C1 1.46, C3 1.21
C3: C2 1.21, C4 1.46
C4: C3 1.46, N5 1.46, H16 1.10, H17 1.09
N5: C4 1.46, C6 1.27
C6: N5 1.27, C7 1.50, O11 1.36
C7: C6 1.50, N8 1.45, H18 1.10, H19 1.09
N8: C7 1.45, C9 1.45, C10 1.45
C9: N8 1.45, H20 1.08, H21 1.10, H22 1.09
C10: N8 1.45, H23 1.09, H24 1.09, H25 1.09
O11: C6 1.36, C12 1.42
C12: O11 1.42, H26 1.09, H27 1.09, H28 1.09

Double bond: N5=C6
Triple bond: C2#C3

SMILES: CC#CC/N=C(/CN(C)C)OC

22
C7H11NOS2
C 2.93 2.29 1.89
C 2.37 1.28 1.21
C 0.89 1.10 1.10
S 0.45 1.29 -0.66
C -1.27 0.94 -0.57
C -1.85 0.00 -1.33
S -0.98 -1.01 -2.45
C -2.25 -2.25 -2.76
C 0.47 -0.25 1.68
N 0.69 -1.33 0.89
O 0.05 -0.32 2.82
H 2.33 3.03 2.38
H 4.01 2.38 1.96
H 2.98 0.54 0.72
H 0.37 1.86 1.68
H -1.87 1.54 0.10
H -2.92 -0.14 -1.30
H -1.82 -2.97 -3.45
H -3.13 -1.79 -3.22
H -2.53 -2.76 -1.84
H 0.34 -2.21 1.24
H 0.74 -1.21 -0.10

Bonds of each atom but hydrogen, with their lengths:
C1: C2 1.34, H12 1.07, H13 1.09
C2: C1 1.34, C3 1.49, H14 1.08
C3: C2 1.49, S4 1.82, C9 1.53, H15 1.09
S4: C3 1.82, C5 1.76
C5: S4 1.76, C6 1.34, H16 1.08
C6: C5 1.34, S7 1.74, H17 1.08
S7: C6 1.74, C8 1.80
C8: S7 1.80, H18 1.09, H19 1.09, H20 1.09
C9: C3 1.53, N10 1.36, O11 1.22
N10: C9 1.36, H21 1.01, H22 1.00
O11: C9 1.22

Double bonds: C1=C2, C5=C6, C9=O11

SMILES: C=C[C@@H](S/C=C\SC)C(N)=O

19
C8H9NS
S -0.18 -0.06 3.51
C 0.75 -0.96 2.24
N 1.78 -0.14 1.65
C 1.61 0.37 0.49
C 0.45 0.30 -0.43
C -0.87 0.47 0.00
C -1.92 0.42 -0.92
C -1.66 0.18 -2.26
C -0.35 0.02 -2.70
C 0.70 0.09 -1.79
H 0.90 0.31 4.22
H 1.24 -1.81 2.71
H 0.00 -1.33 1.54
H 2.46 0.93 0.10
H -1.08 0.69 1.04
H -2.93 0.57 -0.58
H -2.47 0.14 -2.97
H -0.14 -0.15 -3.74
H 1.72 -0.02 -2.13

Bonds of each atom but hydrogen, with their lengths:
S1: C2 1.81, H11 1.34
C2: S1 1.81, N3 1.44, H12 1.09, H13 1.09
N3: C2 1.44, C4 1.28
C4: N3 1.28, C5 1.48, H14 1.09
C5: C4 1.48, C6 1.40, C10 1.40
C6: C5 1.40, C7 1.40, H15 1.08
C7: C6 1.40, C8 1.39, H16 1.08
C8: C7 1.39, C9 1.39, H17 1.08
C9: C8 1.39, C10 1.39, H18 1.07
C10: C5 1.40, C9 1.39, H19 1.08

Double bond: N3=C4
Aromatic bonds: C5:C6, C5:C10, C6:C7, C7:C8, C8:C9, C9:C10

SMILES: SC/N=C\c1ccccc1

25
C11H12NP
C 2.28 -0.24 -0.53
P 1.96 1.37 0.32
C 3.21 2.40 -0.54
C 0.50 1.94 -0.59
C -0.73 1.40 -0.69
C -1.24 0.17 -0.07
C -0.73 -0.35 1.13
C -1.25 -1.51 1.68
C -2.30 -2.18 1.03
C -2.83 -3.39 1.60
N -3.25 -4.36 2.05
C -2.83 -1.67 -0.15
C -2.30 -0.50 -0.68
H 1.53 -0.97 -0.23
H 3.26 -0.61 -0.21
H 2.26 -0.13 -1.61
H 4.21 2.10 -0.21
H 3.15 2.31 -1.62
H 3.08 3.44 -0.26
H 0.64 2.89 -1.11
H -1.45 1.91 -1.32
H 0.07 0.17 1.64
H -0.86 -1.90 2.60
H -3.64 -2.18 -0.64
H -2.72 -0.10 -1.60

Bonds of each atom but hydrogen, with their lengths:
C1: P2 1.85, H14 1.09, H15 1.10, H16 1.09
P2: C1 1.85, C3 1.83, C4 1.81
C3: P2 1.83, H17 1.09, H18 1.09, H19 1.08
C4: P2 1.81, C5 1.35, H20 1.09
C5: C4 1.35, C6 1.47, H21 1.08
C6: C5 1.47, C7 1.40, C13 1.39
C7: C6 1.40, C8 1.39, H22 1.08
C8: C7 1.39, C9 1.40, H23 1.07
C9: C8 1.40, C10 1.44, C12 1.39
C10: C9 1.44, N11 1.15
N11: C10 1.15
C12: C9 1.39, C13 1.39, H24 1.08
C13: C6 1.39, C12 1.39, H25 1.09

Double bond: C4=C5
Triple bond: C10#N11
Aromatic bonds: C6:C7, C6:C13, C7:C8, C8:C9, C9:C12, C12:C13

SMILES: CP(C)/C=C\c1ccc(C#N)cc1